Conformers of COC[C@@H](Br)Cc1ccc(OC)cc1, computed (isolated molecules, atoms numbered as in the SMILES, hydrogens last, from a machine-learned potential, ±0.004 eV)

conformer,shape,energy above the lowest (eV)
1,C1-O2-C3-C4 179°; O2-C3-C4-Br5 177°; C3-C4-C6-C7 -54°; C4-C6-C7-C8 86°; C9-C10-O11-C12 180°,0.000
2,C1-O2-C3-C4 179°; O2-C3-C4-Br5 177°; C3-C4-C6-C7 -52°; C4-C6-C7-C8 89°; C9-C10-O11-C12 180°,0.001
3,C1-O2-C3-C4 178°; O2-C3-C4-Br5 177°; C3-C4-C6-C7 -52°; C4-C6-C7-C8 90°; C9-C10-O11-C12 1°,0.006
4,C1-O2-C3-C4 178°; O2-C3-C4-Br5 -71°; C3-C4-C6-C7 61°; C4-C6-C7-C8 -95°; C9-C10-O11-C12 -180°,0.024
5,C1-O2-C3-C4 179°; O2-C3-C4-Br5 -71°; C3-C4-C6-C7 60°; C4-C6-C7-C8 -98°; C9-C10-O11-C12 0°,0.024